Tautomers (calculated, isolated molecules, 298.15 K, ±1.7 kJ/mol):

| tautomer A | tautomer B | ΔH (A to B) (kJ/mol) | ΔG (A to B) (kJ/mol) |
| --- | --- | --- | --- |
| CC(=CO)C1CC1 | CC(C=O)C1CC1 | -27.2 | -29.2 |
| CCCNC=C=[N+]([O-])O | CCCN=CC[N+](=O)[O-] | -162.8 | -160.9 |
| CCCNC=C[N+](=O)[O-] | CCCN=CC[N+](=O)[O-] | 23.5 | 20.7 |
| CCCN=CC=[N+]([O-])O | CCCN=CC[N+](=O)[O-] | -16.2 | -20.6 |
| C=C(O)ON=CN(C)C | CC(=O)ON=CN(C)C | -94.9 | -95.8 |